## Proton affinities, computed (gas phase, 298.15 K, ±0.5 kcal/mol)

### CC(C)CC(=O)C=C(O)C(=O)O

ion formed                   atom  proton affinity (kcal/mol)
CC(C)CC(=[OH+])C=C(O)C(=O)O  O     206.3

### CC(C)CC(=O)C=C(O)C(N)=O

ion formed                   atom  proton affinity (kcal/mol)
CC(C)CC(=[OH+])C=C(O)C(N)=O  O     207.3

### CC(O)=CC(=O)C[SiH3]

ion formed               atom  proton affinity (kcal/mol)
CC(O)=CC(=[OH+])C[SiH3]  O     209.6

### CCC(O)=CC(=O)CC(C)=O

ion formed                atom  proton affinity (kcal/mol)
CCC(O)=CC(=[OH+])CC(C)=O  O     213.1